**Bond strengths, calculated (isolated molecules, 298.15 K, machine-learned potential, ±0.6 kcal/mol)**

C=CC=C(Br)C(=O)c1ccccc1:

bond	radicals formed	bond dissociation enthalpy (kcal/mol)
C-C	[CH]=C + [CH]=C(Br)C(=O)c1ccccc1	115.8
C-Br	C=CC=[C]C(=O)c1ccccc1 + [Br]	77.2
C-C	C=CC=[C]Br + O=[C]c1ccccc1	92.5
C-C	C=CC=C(Br)[C]=O + [c]1ccccc1	94.8
C-H	[CH]=CC=C(Br)C(=O)c1ccccc1 + [H]	111.9
C-H	C=[C]C=C(Br)C(=O)c1ccccc1 + [H]	97.2
C-H	C=C[C]=C(Br)C(=O)c1ccccc1 + [H]	101.8
C-H	C=CC=C(Br)C(=O)c1[c]cccc1 + [H]	112.1
C-H	C=CC=C(Br)C(=O)c1c[c]ccc1 + [H]	113.0
C-H	C=CC=C(Br)C(=O)c1cc[c]cc1 + [H]	112.9

BrCCC(Br)Cc1ccccc1:

bond	radicals formed	bond dissociation enthalpy (kcal/mol)
C-Br	[Br] + [CH2]CC(Br)Cc1ccccc1	71.7
C-C	[CH2]Br + [CH2]C(Br)Cc1ccccc1	88.9
C-C	[CH2]CBr + Br[CH]Cc1ccccc1	88.3
C-Br	BrCC[CH]Cc1ccccc1 + [Br]	72.0
C-C	Br[CH]CCBr + [CH2]c1ccccc1	78.4
C-C	[CH2]C(Br)CCBr + [c]1ccccc1	101.4
C-H	Br[CH]CC(Br)Cc1ccccc1 + [H]	99.2
C-H	BrC[CH]C(Br)Cc1ccccc1 + [H]	95.7
C-H	BrCC[C](Br)Cc1ccccc1 + [H]	97.5
C-H	BrCCC(Br)[CH]c1ccccc1 + [H]	87.2
C-H	BrCCC(Br)Cc1[c]cccc1 + [H]	112.6
C-H	BrCCC(Br)Cc1c[c]ccc1 + [H]	112.8
C-H	BrCCC(Br)Cc1cc[c]cc1 + [H]	113.1